**Geometry, computed (isolated molecules, Å, at the energy minimum)**

23
C7H6F3N3O3S
S 1.38 -0.06 -0.15
O 0.69 -0.95 2.86
C 0.33 -0.20 -1.58
O 1.60 -1.41 0.30
N -0.32 0.91 -1.89
F 1.00 1.72 3.85
C 0.34 0.77 1.01
C 0.24 -1.40 -2.28
C 0.09 0.17 2.35
H 0.33 1.84 0.87
H 1.04 -1.46 2.12
O 2.48 0.79 -0.45
H -1.67 0.69 1.41
N -0.90 0.04 1.31
F -2.02 -0.12 -4.70
C -0.57 -1.39 -3.39
C -1.22 -0.19 -3.65
H -0.73 -2.25 -4.02
F -1.01 2.12 3.09
H 0.78 -2.27 -1.95
H -0.58 0.63 4.35
N -1.12 0.92 -2.95
C -0.16 1.13 3.49

Structure: O=S(=O)(c1ccc(F)nn1)[C@H]1N[C@]1(O)C(F)F

23
C7H6F3N3O3S
N -1.30 1.94 2.46
F -2.34 1.50 4.38
N -0.97 1.59 1.21
C 0.78 0.66 -0.95
C -2.48 -0.15 2.73
N 1.70 -0.07 -0.06
C -1.37 0.42 0.75
O -1.64 0.93 -1.81
H 1.16 -2.15 -1.57
O 2.90 0.68 -2.05
C 1.91 -0.11 -1.50
O -0.94 -1.34 -1.08
C -2.03 1.10 3.15
F 1.38 -1.37 -3.40
F 3.07 -1.99 -2.17
H 0.84 1.73 -1.03
H -2.39 -1.46 1.01
H -3.07 -0.77 3.39
H 3.66 0.12 -2.24
C -2.12 -0.51 1.46
H 2.34 0.59 0.37
S -0.90 0.09 -0.94
C 1.80 -1.47 -2.12

Structure: O=S(=O)(c1ccc(F)nn1)[C@H]1N[C@@]1(O)C(F)F

33
C12H15FO4S
F 0.81 0.70 -4.27
H -1.52 -0.36 3.52
H 2.74 0.49 0.52
S 1.04 -1.73 0.23
C -2.48 0.73 1.93
H -3.35 0.99 2.53
C -1.28 0.45 2.83
C -1.57 -0.87 0.21
H -1.79 -1.76 -0.39
O 2.43 2.68 -3.41
O 0.61 -2.86 -0.56
C 0.94 -0.44 -2.20
C 1.28 0.63 -3.01
C -0.05 0.06 2.00
H -0.59 -2.01 1.76
C 2.11 1.65 -2.59
H -2.26 1.60 1.30
H 1.99 2.54 -4.25
C 2.32 0.56 -0.47
H 0.24 0.90 1.36
C -2.79 -0.47 1.04
C -0.38 -1.14 1.13
C 2.65 1.62 -1.30
H -3.62 -0.25 0.38
H 0.13 -2.14 -2.11
O 0.14 -1.38 -2.73
C 1.46 -0.46 -0.90
H 3.32 2.40 -0.98
H -1.04 1.33 3.43
H -1.32 -0.06 -0.48
O 2.11 -1.89 1.16
H 0.80 -0.18 2.65
H -3.09 -1.31 1.67

Structure: O=S(=O)(c1ccc(O)c(F)c1O)C1CCCCC1

42
C16H19F3O3S
O -1.63 4.60 2.01
H -1.41 -2.23 0.54
H 0.28 -4.28 1.02
C -0.85 3.45 -0.02
H -0.25 -2.57 2.66
H 0.36 -0.53 -3.56
C -0.57 -1.57 0.79
H -0.11 -3.24 -1.10
F -1.59 6.23 0.49
C 1.03 -3.51 1.20
H 2.07 -1.78 -2.59
C 0.41 1.42 0.32
H -1.05 0.16 -1.77
S 1.34 0.07 -0.35
C 1.12 -2.29 -2.52
C -0.97 3.57 1.36
C -0.03 -1.37 -3.00
C 0.31 1.57 1.70
H -0.72 -1.91 -3.66
H -1.01 -0.67 1.22
O 2.32 -0.29 0.64
C -0.39 2.65 2.22
H 1.18 -3.21 -3.10
H -0.49 2.79 3.29
C 0.76 -2.57 -1.07
C 0.35 -2.27 1.79
H -1.27 4.18 -0.69
H 0.79 0.85 2.36
F -3.29 4.93 0.56
H -0.01 2.26 -1.60
C -0.78 -0.90 -1.73
F -2.92 6.31 2.17
H 1.11 -1.58 2.15
C -2.35 5.50 1.30
H 1.73 -3.92 1.94
C 1.75 -3.22 -0.12
C 0.12 -1.27 -0.54
H 2.11 -4.16 -0.55
H 2.61 -2.58 0.04
H -1.71 -1.46 -1.60
C -0.14 2.36 -0.53
O 1.78 0.49 -1.66

Structure: O=S(=O)(c1ccc(OC(F)(F)F)cc1)[C@]12CCCC[C@@H]1CCC2

46
C17H25NO2S
H -0.36 2.31 1.91
C 0.34 1.61 2.37
C 2.13 -0.82 4.20
C -1.86 0.06 -4.91
C 0.75 -1.10 3.59
H -3.94 -1.13 -3.08
H -1.78 -0.12 -5.98
C -2.32 0.01 -2.25
C 2.55 0.65 4.31
C 0.66 -0.89 2.10
H -2.51 -0.21 -1.19
H 1.02 -2.97 1.70
S 0.41 -0.45 -2.42
C -3.59 -0.09 -3.08
H -0.60 -1.56 -4.62
H 0.95 -2.73 -0.77
O 1.27 -1.43 -3.04
C 0.43 0.37 1.53
H -1.36 -1.95 -2.30
C 2.83 1.37 2.98
C 0.78 -1.88 -0.12
C 0.54 -0.62 -0.67
H 0.18 1.45 -0.32
H 3.04 0.63 2.21
N -1.44 -1.15 -4.22
C 0.83 -2.00 1.26
H -1.92 1.02 -2.31
H 3.73 1.97 3.08
H 1.61 3.13 3.20
H -4.38 0.51 -2.63
H -3.50 1.43 -4.62
H -4.00 -0.15 -5.20
H 0.51 -2.15 3.79
H 0.00 -0.50 4.10
H -1.22 0.92 -4.68
C -3.31 0.36 -4.52
C -1.29 -0.98 -2.79
H 3.45 0.67 4.92
H 2.89 -1.36 3.62
C 0.36 0.49 0.14
H -0.05 1.38 3.36
H 1.99 2.71 1.54
C 1.71 2.29 2.51
O 0.56 0.94 -2.75
H 2.14 -1.25 5.20
H 1.79 1.20 4.88

Structure: O=S(=O)(c1ccc2c(c1)CCCCCC2)[C@H]1CCCCN1

32
C12H14N2O3S
C -2.03 0.32 -1.96
H 3.13 -0.22 0.32
O -1.01 1.23 2.76
C -1.91 1.70 -2.28
H -1.80 -1.23 -0.45
C -1.45 2.59 -1.30
C -1.14 2.11 -0.05
N 1.30 -0.90 2.89
C 3.03 -2.00 1.53
H 2.65 -1.66 -0.59
S -0.84 0.16 1.83
H 0.69 -1.71 2.96
H 1.45 0.80 1.72
C -1.27 0.73 0.23
H -2.37 2.75 -4.21
O -1.47 -1.11 2.05
H -0.81 2.77 0.74
C -2.69 0.60 -4.08
H 3.31 -0.40 2.94
H -2.70 -1.30 -3.15
H 4.11 -2.18 1.44
H 2.91 -1.93 3.70
H -1.36 3.65 -1.52
H -3.06 0.29 -5.04
C -1.71 -0.18 -0.70
C 0.94 -0.17 1.72
C -2.33 1.85 -3.64
O 1.17 -0.84 0.50
H 2.53 -2.97 1.49
N -2.51 -0.32 -3.08
C 2.55 -1.15 0.37
C 2.70 -1.30 2.84

Structure: O=S(=O)(c1ccc2cc[nH]c2c1)[C@H]1NCCCO1